Conformers, calculated (isolated molecules, atoms numbered as in the SMILES, hydrogens last, from a machine-learned potential, ±0.1 kcal/mol)

**CN(/C=C/C(=O)O)CC#N**

| conformer | shape | relative energy (kcal/mol) |
| --- | --- | --- |
| 1 | C1-N2-C3-C4 -9°; C3-C4-C5-O6 1°; C4-C5-O7-H16 179°; C1-N2-C8-C9 -64° | 0.00 |
| 2 | C1-N2-C3-C4 155°; C3-C4-C5-O6 -1°; C4-C5-O7-H16 -179°; C1-N2-C8-C9 -74° | 0.12 |
| 3 | C1-N2-C3-C4 -9°; C3-C4-C5-O6 -179°; C4-C5-O7-H16 -179°; C1-N2-C8-C9 -64° | 0.67 |
| 4 | C1-N2-C3-C4 154°; C3-C4-C5-O6 -180°; C4-C5-O7-H16 179°; C1-N2-C8-C9 -73° | 0.89 |

**O=C(O)[C@H]1N[C@H]1Cc1ccccc1**

| conformer | shape | relative energy (kcal/mol) |
| --- | --- | --- |
| 1 | O1-C2-O3-H14 0°; O1-C2-C4-N5 -16°; N5-C6-C7-C8 157°; C6-C7-C8-C9 -102° | 0.00 |
| 2 | O1-C2-O3-H14 -1°; O1-C2-C4-N5 -13°; N5-C6-C7-C8 166°; C6-C7-C8-C9 -40° | 0.50 |
| 3 | O1-C2-O3-H14 0°; O1-C2-C4-N5 -12°; N5-C6-C7-C8 -77°; C6-C7-C8-C9 95° | 0.81 |
| 4 | O1-C2-O3-H14 1°; O1-C2-C4-N5 169°; N5-C6-C7-C8 169°; C6-C7-C8-C9 -71° | 2.47 |